Bonds broken and formed, computed (gas phase, 298.15 K, bond dissociation enthalpies in kJ/mol, ±2 kJ/mol)

COC(=O)c1cccc2cc(Br)[nH]c12 + hydrogen fluoride, F -> fluoromethane, CF + O=C(O)c1cccc2cc(Br)[nH]c12: ΔH 17.3 kJ/mol
  broken: C-O in COC(=O)c1cccc2cc(Br)[nH]c12 375.6, F-H in hydrogen fluoride, F 570.3
  formed: C-F in fluoromethane, CF 461.5, O-H in O=C(O)c1cccc2cc(Br)[nH]c12 467.1

CC(=O)CC(=O)CC(=O)CCO + hydrogen chloride, Cl -> O=C(CCl)CCO + CC(=O)CC=O: ΔH 71.5 kJ/mol
  broken: C-C in CC(=O)CC(=O)CC(=O)CCO 329.2, Cl-H in hydrogen chloride, Cl 431.1
  formed: C-Cl in O=C(CCl)CCO 316.5, C-H in CC(=O)CC=O 372.3

C=CCC(N)(C#N)CCc1ccccc1 + chlorine, ClCl -> C=CCCl + N#CC(N)(Cl)CCc1ccccc1: ΔH -76.8 kJ/mol
  broken: C-C in C=CCC(N)(C#N)CCc1ccccc1 254.7, Cl-Cl in chlorine, ClCl 242.0
  formed: C-Cl in C=CCCl 290.4, C-Cl in N#CC(N)(Cl)CCc1ccccc1 283.1

CP(C)(=O)CC(=O)OCCl + hydrogen, [H][H] -> CP(C)(=O)CC(=O)O + chloromethane, CCl: ΔH -78.6 kJ/mol
  broken: O-C in CP(C)(=O)CC(=O)OCCl 364.7, H-H in hydrogen, [H][H] 435.4
  formed: O-H in CP(C)(=O)CC(=O)O 463.9, C-H in chloromethane, CCl 414.8

SC1C=CCCC1Oc1ccccc1 + hydrogen, [H][H] -> SC1C=CCCC1 + phenol, Oc1ccccc1: ΔH -59.6 kJ/mol
  broken: C-O in SC1C=CCCC1Oc1ccccc1 280.3, H-H in hydrogen, [H][H] 435.4
  formed: C-H in SC1C=CCCC1 408.7, O-H in phenol, Oc1ccccc1 366.6